Effects of one substituent, calculated (gas phase, 298.15 K, from a machine-learned potential, ±0.02 eV)

Bond dissociation enthalpy

substituent: molecule; product; bond dissociation enthalpy (eV)
vinyl: C=CCC(=O)C(O)C(=O)O; [CH2]C=C + O=[C]C(O)C(=O)O; 3.223
cyano: N#CCC(=O)C(O)C(=O)O; [CH2]C#N + O=[C]C(O)C(=O)O; 3.368
4-fluorophenyl: O=C(O)C(O)C(=O)Cc1ccc(F)cc1; O=[C]C(O)C(=O)O + [CH2]c1ccc(F)cc1; 3.374
4-methylphenyl: Cc1ccc(CC(=O)C(O)C(=O)O)cc1; [CH2]c1ccc(C)cc1 + O=[C]C(O)C(=O)O; 3.382
dimethylphosphino: CP(C)CC(=O)C(O)C(=O)O; [CH2]P(C)C + O=[C]C(O)C(=O)O; 3.735
hydroxy: O=C(O)C(O)C(=O)CO; O=[C]C(O)C(=O)O + [CH2]O; 3.791
H: CC(=O)C(O)C(=O)O; [CH3] + O=[C]C(O)C(=O)O; 3.905
trimethylsilyl: C[Si](C)(C)CC(=O)C(O)C(=O)O; [CH2][Si](C)(C)C + O=[C]C(O)C(=O)O; 3.977

Deprotonation enthalpy

substituent: molecule; product; deprotonation enthalpy (eV)
nitro: O=[N+]([O-])C1C=CCC=C1; O=[N+]([O-])[C-]1C=CCC=C1; 14.588
formyl: O=CC1C=CCC=C1; O=C[C-]1C=CCC=C1; 14.824
carboxy: O=C(O)C1C=CCC=C1; O=C(O)[C-]1C=CCC=C1; 14.977
acetyl: CC(=O)C1C=CCC=C1; CC(=O)[C-]1C=CCC=C1; 15.021
cyano: N#CC1C=CCC=C1; N#C[C-]1C=CCC=C1; 15.037
methoxycarbonyl: COC(=O)C1C=CCC=C1; COC(=O)[C-]1C=CCC=C1; 15.092
methylsulfonyl: CS(=O)(=O)C1C=CCC=C1; CS(=O)(=O)[C-]1C=CCC=C1; 15.148
carbamoyl: NC(=O)C1C=CCC=C1; NC(=O)[C-]1C=CCC=C1; 15.277
methylsulfinyl: CS(=O)C1C=CCC=C1; CS(=O)[C-]1C=CCC=C1; 15.483

Proton affinity

substituent: molecule; product; proton affinity (eV)
nitro: CC(=O)Oc1ccc2ccc([N+](=O)[O-])cc2n1; CC(=O)Oc1ccc2ccc([N+](=O)[O-])cc2[nH+]1; 9.585
trifluoromethyl: CC(=O)Oc1ccc2ccc(C(F)(F)F)cc2n1; CC(=O)Oc1ccc2ccc(C(F)(F)F)cc2[nH+]1; 9.710
methylsulfonyl: CC(=O)Oc1ccc2ccc(S(C)(=O)=O)cc2n1; CC(=O)Oc1ccc2ccc(S(C)(=O)=O)cc2[nH+]1; 9.711
formyl: CC(=O)Oc1ccc2ccc(C=O)cc2n1; CC(=O)Oc1ccc2ccc(C=O)cc2[nH+]1; 9.757
carboxy: CC(=O)Oc1ccc2ccc(C(=O)O)cc2n1; CC(=O)Oc1ccc2ccc(C(=O)O)cc2[nH+]1; 9.831
acetyl: CC(=O)Oc1ccc2ccc(C(C)=O)cc2n1; CC(=O)Oc1ccc2ccc(C(C)=O)cc2[nH+]1; 9.854
carbamoyl: CC(=O)Oc1ccc2ccc(C(N)=O)cc2n1; CC(=O)Oc1ccc2ccc(C(N)=O)cc2[nH+]1; 9.878
ethynyl: C#Cc1ccc2ccc(OC(C)=O)nc2c1; C#Cc1ccc2ccc(OC(C)=O)[nH+]c2c1; 9.933
H: CC(=O)Oc1ccc2ccccc2n1; CC(=O)Oc1ccc2ccccc2[nH+]1; 9.972
acetoxy: CC(=O)Oc1ccc2ccc(OC(C)=O)nc2c1; CC(=O)Oc1ccc2ccc(OC(C)=O)[nH+]c2c1; 10.032
hydroxy: CC(=O)Oc1ccc2ccc(O)cc2n1; CC(=O)Oc1ccc2ccc(O)cc2[nH+]1; 10.035
methylthio: CSc1ccc2ccc(OC(C)=O)nc2c1; CSc1ccc2ccc(OC(C)=O)[nH+]c2c1; 10.046
methyl: CC(=O)Oc1ccc2ccc(C)cc2n1; CC(=O)Oc1ccc2ccc(C)cc2[nH+]1; 10.069
ethyl: CCc1ccc2ccc(OC(C)=O)nc2c1; CCc1ccc2ccc(OC(C)=O)[nH+]c2c1; 10.084
isopropyl: CC(=O)Oc1ccc2ccc(C(C)C)cc2n1; CC(=O)Oc1ccc2ccc(C(C)C)cc2[nH+]1; 10.100
methoxy: COc1ccc2ccc(OC(C)=O)nc2c1; COc1ccc2ccc(OC(C)=O)[nH+]c2c1; 10.107
tert-butyl: CC(=O)Oc1ccc2ccc(C(C)(C)C)cc2n1; CC(=O)Oc1ccc2ccc(C(C)(C)C)cc2[nH+]1; 10.119
cyclopropyl: CC(=O)Oc1ccc2ccc(C3CC3)cc2n1; CC(=O)Oc1ccc2ccc(C3CC3)cc2[nH+]1; 10.131
aminomethyl: CC(=O)Oc1ccc2ccc(CN)cc2n1; CC(=O)Oc1ccc2ccc(CN)cc2[nH+]1; 10.146
dimethylamino: CC(=O)Oc1ccc2ccc(N(C)C)cc2n1; CC(=O)Oc1ccc2ccc(N(C)C)cc2[nH+]1; 10.402